## Geometry (calculated, gas phase, Å, at the energy minimum)

41
C12H23ClFNO3
O -1.9549 -2.7915 -3.6568
C -1.2284 -1.3908 -1.9447
Cl 0.3712 -1.6194 -4.1313
H -2.0266 -1.8390 -1.3492
H -1.9393 1.4684 2.1233
H 3.3427 0.1136 1.5470
H -1.5952 -0.4829 -2.4261
N 0.9488 -0.0601 0.5607
H -1.9628 1.1147 -0.5309
C 2.0880 1.8965 1.5551
C -1.7452 -3.8719 -4.5524
C -1.4617 2.3626 1.7234
H -1.0428 2.9244 2.5574
H 4.0987 1.5382 2.2694
H -0.5843 -2.7807 0.7608
H -0.2705 -3.2250 -2.5641
H -2.7255 -4.1818 -4.8975
H -1.1346 -3.5575 -5.3975
C -0.3718 1.9779 0.7336
H 0.0436 2.8749 0.2704
C 1.9003 3.1352 2.4233
F -0.3059 1.5115 -1.6018
C 0.7733 1.1460 1.3832
H 1.1813 3.8336 1.9971
O -1.2520 -0.8138 0.8387
H 2.8494 0.6550 3.1475
H 0.0517 -1.8199 2.1074
C -0.8181 -2.3872 -3.0004
H -1.6599 -2.3257 2.1033
H 2.4119 2.2169 0.5575
H 2.8464 3.6615 2.5436
O -0.0904 -1.1323 -1.1489
H 1.6281 0.1005 -0.1752
C -0.8241 -2.0062 1.4891
H -2.2253 2.9790 1.2501
H 0.4348 0.8214 2.3745
H -1.2550 -4.7031 -4.0404
H 1.5487 2.8511 3.4173
C 3.1604 0.9951 2.1577
C -0.3237 -0.2909 -0.0691
C -0.8816 1.1017 -0.4052

Structure: CO[C@@H](Cl)CO[C@@]1(OC)N[C@@H](C(C)C)[C@H](C)[C@H]1F